**Proton affinities of O=Cc1ccc(Cl)cc1, computed (isolated molecules, 298.15 K, machine-learned potential, ±2 kJ/mol)**

| ion formed | atom | proton affinity (kJ/mol) |
| --- | --- | --- |
| [OH+]=Cc1ccc(Cl)cc1 | O | 830.2 |